Computed reaction energies (isolated molecules, 298.15 K, ±0.6 kcal/mol)

reaction: heat of reaction (kcal/mol) | Gibbs energy of reaction (kcal/mol)
- CCN(O)C1CCS1 + chlorine (ClCl) = CCN(O)C1CC(Cl)S1 + hydrogen chloride (Cl): -30.7 | -29.8
- CCN(O)C1CCS1 + hydrogen peroxide (OO) = CCN(O)C1CCS1=O + water (O): -52.1 | -50.0